Computed deprotonation enthalpies (isolated molecules, 298.15 K, machine-learned potential, ±2 kJ/mol)

**Oc1cccc(S)n1**

| ion formed | atom | deprotonation enthalpy (kJ/mol) |
| --- | --- | --- |
| Oc1cccc([S-])n1 | S | 1409.9 |
| [O-]c1cccc(S)n1 | O | 1431.8 |

**Sc1cccc(Cl)n1**

| ion formed | atom | deprotonation enthalpy (kJ/mol) |
| --- | --- | --- |
| [S-]c1cccc(Cl)n1 | S | 1394.1 |

**Sc1cccc(S)n1**

| ion formed | atom | deprotonation enthalpy (kJ/mol) |
| --- | --- | --- |
| [S-]c1cccc(S)n1 | S | 1403.5 |

**C#Cc1ccc(Br)cn1**

| ion formed | atom | deprotonation enthalpy (kJ/mol) |
| --- | --- | --- |
| [C-]#Cc1ccc(Br)cn1 | C | 1523.8 |

**C#Cc1ccc(Br)nc1**

| ion formed | atom | deprotonation enthalpy (kJ/mol) |
| --- | --- | --- |
| [C-]#Cc1ccc(Br)nc1 | C | 1514.0 |

**C#Cc1ccc(C#C)nc1**

| ion formed | atom | deprotonation enthalpy (kJ/mol) |
| --- | --- | --- |
| [C-]#Cc1ccc(C#C)nc1 | C | 1518.2 |
| [C-]#Cc1ccc(C#C)cn1 | C | 1525.0 |

**C#Cc1ccc(C#N)cn1**

| ion formed | atom | deprotonation enthalpy (kJ/mol) |
| --- | --- | --- |
| [C-]#Cc1ccc(C#N)cn1 | C | 1494.9 |